Proton affinities (calculated, gas phase, 298.15 K, machine-learned potential, ±0.6 kcal/mol)

**COc1ccc(C(CC(F)(F)F)OC(C)=O)cc1**

ion formed: atom; proton affinity (kcal/mol)
COc1ccc(C(CC(F)(F)F)OC(C)=[OH+])cc1: O; 203.2
C[OH+]c1ccc(C(CC(F)(F)F)OC(C)=O)cc1: O; 187.3
COc1ccc(C(CC(F)(F)F)[OH+]C(C)=O)cc1: O; 185.8

**COc1ccc(C(C[N+](=O)[O-])OC(C)=O)cc1**

COc1ccc(C(C[N+](=O)[O-])OC(C)=[OH+])cc1: O; 202.9
COc1ccc(C(C[N+](=O)[O-])[OH+]C(C)=O)cc1: O; 191.5
C[OH+]c1ccc(C(C[N+](=O)[O-])OC(C)=O)cc1: O; 185.1

**CSC(CC(C)C)OC(C)=O**

CSC(CC(C)C)OC(C)=[OH+]: O; 205.3
C[SH+]C(CC(C)C)OC(C)=O: S; 203.8